# Geometry (computed, gas phase, Å, at the energy minimum)

## NS(=O)(=O)[C@]1(C(F)(F)F)[C@@H](C(F)F)C[C@@H]2CNCC[C@H]21, C10H15F5N2O2S

Rotational constants (GHz): 0.429, 0.305, 0.254

35
NS(=O)(=O)[C@]1(C(F)(F)F)[C@@H](C(F)F)C[C@@H]2CNCC[C@H]21 C10H15F5N2O2S
H -0.845 -4.301 0.125
C -1.087 -1.048 -0.339
F 1.098 2.402 -1.743
H 1.366 -1.831 -1.297
H 0.821 -3.065 1.432
C -1.526 -2.381 0.238
C 0.478 0.803 -0.084
C 0.295 -0.713 0.210
C -1.427 2.612 -0.407
F -2.703 2.844 -0.006
H 1.450 -3.910 0.012
H -2.505 -2.669 -0.146
C 0.904 1.087 -1.524
F -0.053 0.709 -2.386
H -0.939 1.551 1.327
C -0.949 1.340 0.257
H 2.296 -1.559 0.182
F 2.022 0.471 -1.876
N 1.973 3.002 0.918
C 0.793 -3.104 0.332
N -0.549 -3.382 -0.173
H 2.449 3.232 0.058
S 1.733 1.412 1.111
H 0.216 -0.751 1.303
C 1.304 -1.771 -0.210
O 1.120 1.245 2.387
H -1.607 -2.283 1.333
H -2.556 0.016 0.868
H -2.614 0.420 -0.836
H -1.412 2.602 -1.495
H 1.147 3.561 1.078
O 2.959 0.771 0.775
F -0.700 3.692 0.010
C -1.940 0.175 -0.016
H -1.015 -1.178 -1.418

## NS(=O)(=O)[C@]1(C(F)(F)F)CCNC[C@H](C[C@@H]2[C@@H](Cl)C[C@@H]2Br)C1, C12H19BrClF3N2O2S

Rotational constants (GHz): 0.310, 0.110, 0.097

41
NS(=O)(=O)[C@]1(C(F)(F)F)CCNC[C@H](C[C@@H]2[C@@H](Cl)C[C@@H]2Br)C1 C12H19BrClF3N2O2S
C 0.352 -0.671 0.045
C -1.212 2.801 -1.661
H 1.402 0.734 1.317
O 0.066 -4.439 1.043
H 1.917 1.292 -0.981
C 0.439 2.512 -2.965
C -0.007 1.822 -1.668
N -0.029 -3.329 -1.213
C -0.997 3.008 -3.172
H -1.577 2.278 -3.735
H -0.423 0.851 -1.951
C 0.551 -1.850 1.012
C -1.169 -0.727 2.625
C 0.064 -1.613 2.457
H -0.868 -3.411 -1.769
H -0.109 -2.586 2.918
H -1.142 4.004 -3.578
H 1.004 -0.836 -0.815
H -1.603 -0.967 3.594
H -2.171 2.435 -1.313
H -1.531 1.196 3.148
H 1.222 2.667 -0.139
Cl 1.163 1.482 -4.213
C 2.034 -2.243 1.068
Br -0.896 4.449 -0.675
F 2.795 -1.159 1.268
H -1.921 -0.966 1.865
C 0.993 1.678 -0.541
S -0.405 -3.269 0.379
C -0.645 1.288 1.336
N -0.815 0.688 2.648
H 1.134 3.326 -2.774
F 2.309 -3.096 2.048
H 0.877 -1.142 3.012
H -1.533 1.145 0.697
H -0.670 -0.735 -0.334
F 2.457 -2.799 -0.078
O -1.783 -2.893 0.437
H -0.518 2.361 1.481
H 0.667 -4.029 -1.424
C 0.579 0.744 0.603

## NS(=O)(=O)[C@]1(C(/N=N/[C@H]2CCCOC2)=N\O)C[C@@H]2CNC[C@@H]2[C@@H]1Br, C13H22BrN5O4S

Rotational constants (GHz): 0.311, 0.117, 0.113

46
NS(=O)(=O)[C@]1(C(/N=N/[C@H]2CCCOC2)=N\O)C[C@@H]2CNC[C@@H]2[C@@H]1Br C13H22BrN5O4S
C -2.542 -1.381 0.368
H -4.053 -0.431 1.548
N 5.307 -0.052 0.336
H 5.320 2.051 0.484
Br 2.614 -0.286 -2.736
C 4.759 1.261 -0.010
H -1.890 -2.257 0.401
C -5.151 -2.461 -0.011
H 2.021 2.980 -0.045
H 5.446 -0.087 1.338
H -1.757 1.954 -0.598
H -0.837 3.358 -0.885
H -3.993 -3.489 1.461
H 3.166 1.482 1.435
C -3.314 -1.362 -0.952
N -1.742 -0.163 0.426
O 0.660 2.440 -2.864
C -3.520 -1.386 1.538
C -4.509 -2.533 1.363
H 2.705 2.199 -1.467
S -0.047 1.577 -1.981
N -0.523 -0.384 0.525
C 0.241 0.838 0.573
H -5.754 -1.548 -0.097
H 4.332 -1.905 0.577
N 0.021 1.514 1.633
H -2.976 -1.468 2.479
H -2.632 -1.411 -1.797
H 4.378 -1.287 -1.071
C 1.845 -0.276 -0.941
O -0.711 0.396 -2.428
C 3.277 1.216 0.383
H 1.180 -1.130 -0.932
C 2.295 2.026 -0.473
H 4.848 1.399 -1.090
H -3.887 -0.428 -1.019
O 0.729 2.711 1.728
C 4.250 -1.005 -0.028
N -1.186 2.483 -1.250
C 1.113 1.062 -0.651
C 2.903 -0.279 0.172
H 0.464 3.023 2.597
H -5.280 -2.492 2.133
H -5.795 -3.318 -0.195
H 2.397 -0.674 1.056
O -4.172 -2.477 -1.036

## NS(=O)(=O)[C@]1(/C=C/c2cccs2)SCC[C@]2(Br)NCC[C@@H]21, C13H17BrN2O2S3

Rotational constants (GHz): 0.308, 0.125, 0.111

38
NS(=O)(=O)[C@]1(/C=C/c2cccs2)SCC[C@]2(Br)NCC[C@@H]21 C13H17BrN2O2S3
C 0.579 -0.744 -0.560
H 1.549 -3.519 -0.305
C 1.307 -3.642 -1.351
N -1.059 1.982 2.545
H -1.401 3.643 -1.686
S 0.510 -3.196 -3.734
N 2.900 1.177 -0.331
H 1.923 -5.744 -1.637
H -2.183 3.867 0.646
C 0.201 0.655 -0.136
H 2.793 1.833 -1.092
Br -3.720 1.620 1.336
C 0.413 -1.272 -1.779
H 3.078 0.232 -0.640
O 1.971 0.349 1.794
S 1.687 1.291 0.756
H -2.410 2.252 -1.271
C -1.560 1.915 1.279
H -1.857 -0.970 2.033
H 1.000 -1.349 0.235
H -0.430 3.583 0.634
H -1.263 2.798 3.098
C 1.121 -4.749 -3.377
H -1.823 0.165 0.045
C -1.402 3.145 0.413
H -0.094 -0.898 2.036
C -1.047 0.678 3.191
O 1.552 2.681 1.038
H -0.174 0.596 3.834
S -0.080 1.721 -1.584
C 1.510 -4.846 -2.068
H -0.012 -0.664 -2.568
C -0.999 -0.304 2.006
C -1.474 2.763 -1.051
C -1.085 0.569 0.734
C 0.766 -2.641 -2.124
H -1.953 0.528 3.782
H 1.161 -5.506 -4.140